## Calculated bonds broken and formed (gas phase, 298.15 K, bond dissociation enthalpies in kcal/mol, ±0.5 kcal/mol)

CC1CCN(S)CC1 + N → NC1CCN(S)CC1 + C; broken C-C in CC1CCN(S)CC1 85.0, N-H in N 107.2; formed C-N in NC1CCN(S)CC1 86.8, C-H in C 104.7; ΔH 192.2 - 191.5 = 0.7 kcal/mol

CCC1CCN(N)CC1 + C → CC + CC1CCN(N)CC1; broken C-C in CCC1CCN(N)CC1 89.6, C-H in C 104.7; formed C-C in CC 90.0, C-H in CC1CCN(N)CC1 102.1; ΔH 194.3 - 192.1 = 2.2 kcal/mol

CCC1CCN(O)CC1 + CCl → CC(C)C1CCN(O)CC1 + Cl; broken C-H in CCC1CCN(O)CC1 98.8, C-Cl in CCl 83.6; formed C-C in CC(C)C1CCN(O)CC1 87.4, H-Cl in Cl 103.0; ΔH 182.4 - 190.4 = -8.0 kcal/mol

CCC1CCN(S)CC1 + Cl → SN1CCC(CCl)CC1 + C; broken C-C in CCC1CCN(S)CC1 89.4, Cl-H in Cl 103.0; formed C-Cl in SN1CCC(CCl)CC1 84.8, C-H in C 104.7; ΔH 192.4 - 189.5 = 2.9 kcal/mol

CCN1CCC(S)CC1 + O → CCO + SC1CCNCC1; broken C-N in CCN1CCC(S)CC1 80.8, O-H in O 118.6; formed C-O in CCO 93.9, N-H in SC1CCNCC1 95.7; ΔH 199.4 - 189.6 = 9.8 kcal/mol

CN1CCC(CO)CC1 + CCl → CC(O)C1CCN(C)CC1 + Cl; broken C-H in CN1CCC(CO)CC1 95.3, C-Cl in CCl 83.6; formed C-C in CC(O)C1CCN(C)CC1 86.5, H-Cl in Cl 103.0; ΔH 178.9 - 189.5 = -10.6 kcal/mol